Proton affinities (computed, gas phase, 298.15 K, machine-learned potential, ±1.8 kJ/mol)

**C=CCSCC=O**

ion formed: atom, proton affinity (kJ/mol)
- C=CC[SH+]CC=O: S, 831.2

**C=CCSCCC**

- C=CC[SH+]CCC: S, 853.5

**C=CCSCCO**

- C=CC[SH+]CCO: S, 857.3
- C=CCSCC[OH2+]: O, 826.3

**C=CCSCF**

- C=CC[SH+]CF: S, 800.5

**C=CCSCO**

- C=CC[SH+]CO: S, 828.6
- C=CCSC[OH2+]: O, 802.1

**C=CCSCS**

- C=CC[SH+]CS: S, 825.0
- C=CCSC[SH2+]: S, 792.8

**CC#CCSCBr**

- CC#CC[SH+]CBr: S, 811.0

**CC#CCSCC**

- CC#CC[SH+]CC: S, 854.8

**CC(=O)CCSCCN**

- CC(=O)CCSCC[NH3+]: N, 982.1
- CC(=O)CC[SH+]CCN: S, 869.8

**CC(=O)CCSCS**

- CC(=[OH+])CCSCS: O, 861.6
- CC(=O)CC[SH+]CS: S, 858.2

**CC(=O)CSCC(=O)O**

- CC(=O)CSCC(O)=[OH+]: O, 881.6
- CC(=[OH+])CSCC(=O)O: O, 865.5
- CC(=O)C[SH+]CC(=O)O: S, 832.3

**CC(=O)CSCC(C)=O**

- CC(=O)CSCC(C)=[OH+]: O, 893.7
- CC(=O)C[SH+]CC(C)=O: S, 842.7